Computed forces (kJ/mol/Å, ±0.9) and positions (Å), a distorted molecule. Atoms in the order of the SMILES, hydrogens last

CC(=O)CCN(C=O)CCCl:

Energy above the relaxed shape: 644.4 kJ/mol

23
forces, positions
C 855.1 -518.0 -192.1 3.202 -0.840 0.021
C -1380.9 -88.2 69.6 1.971 -1.072 0.353
O 360.3 13.7 -126.4 1.243 -1.188 1.379
C 238.4 -23.3 336.5 0.912 -1.079 -0.991
C -415.0 381.5 -322.8 -0.450 -0.802 -0.645
N 244.2 -439.1 453.0 -0.844 0.655 -0.267
C 289.4 392.5 -972.9 -0.767 1.590 -1.084
O -224.5 37.3 631.6 -0.327 1.428 -2.436
C -406.1 281.0 238.5 -1.093 0.835 1.125
C 474.1 226.6 603.0 -2.695 0.578 1.339
Cl -160.3 280.3 -121.5 -3.799 1.456 0.472
H -53.7 110.8 274.6 3.443 -1.477 -1.033
H -20.5 -9.4 -7.7 3.967 -1.107 0.764
H 56.8 490.1 -154.5 3.481 0.024 -0.338
H 108.1 291.7 -204.0 1.277 -0.533 -1.755
H -12.5 -274.9 -32.4 1.006 -1.973 -1.496
H 184.5 -147.7 35.1 -1.212 -0.697 -1.519
H -57.1 -122.8 189.9 -0.937 -1.425 0.009
H -13.9 -123.3 31.9 -0.943 2.669 -0.831
H 49.9 -112.3 -119.9 -0.611 0.313 1.953
H 15.1 -114.9 -210.8 -1.002 1.890 1.648
H -83.0 6.6 -326.0 -2.702 0.630 2.602
H -48.2 -538.2 -72.8 -2.998 -0.294 1.033